## Enthalpies of homolysis, calculated (isolated molecules, 298.15 K, from a machine-learned potential, ±2 kJ/mol)

### CN(CF)C(=O)CC(C)(C)C

bond	radicals formed	enthalpy of homolysis (kJ/mol)
C-N	[CH3] + CC(C)(C)CC(=O)[N]CF	382
C-N	C[N]C(=O)CC(C)(C)C + [CH2]F	398
C-F	[CH2]N(C)C(=O)CC(C)(C)C + [F]	453
C-N	C[N]CF + CC(C)(C)C[C]=O	379
C-C	CN([C]=O)CF + [CH2]C(C)(C)C	359
C-C	[CH2]C(=O)N(C)CF + C[C](C)C	346
C-C	C[C](C)CC(=O)N(C)CF + [CH3]	360
C-H	[CH2]N(CF)C(=O)CC(C)(C)C + [H]	399
C-H	CN([CH]F)C(=O)CC(C)(C)C + [H]	415
C-H	CN(CF)C(=O)[CH]C(C)(C)C + [H]	397
C-H	[CH2]C(C)(C)CC(=O)N(C)CF + [H]	428

### CN(CF)C(=O)CC(F)(F)F

bond	radicals formed	enthalpy of homolysis (kJ/mol)
C-N	[CH3] + O=C(CC(F)(F)F)[N]CF	386
C-N	C[N]C(=O)CC(F)(F)F + [CH2]F	398
C-F	[CH2]N(C)C(=O)CC(F)(F)F + [F]	456
C-N	C[N]CF + O=[C]CC(F)(F)F	386
C-C	CN([C]=O)CF + [CH2]C(F)(F)F	357
C-C	[CH2]C(=O)N(C)CF + F[C](F)F	393
C-F	CN(CF)C(=O)C[C](F)F + [F]	531
C-H	[CH2]N(CF)C(=O)CC(F)(F)F + [H]	400
C-H	CN([CH]F)C(=O)CC(F)(F)F + [H]	414
C-H	CN(CF)C(=O)[CH]C(F)(F)F + [H]	420

### CN(CF)C(=O)CC1CC1

bond	radicals formed	enthalpy of homolysis (kJ/mol)
C-N	[CH3] + O=C(CC1CC1)[N]CF	383
C-N	C[N]C(=O)CC1CC1 + [CH2]F	399
C-F	[CH2]N(C)C(=O)CC1CC1 + [F]	460
C-N	C[N]CF + O=[C]CC1CC1	383
C-C	CN([C]=O)CF + [CH2]C1CC1	347
C-C	[CH2]C(=O)N(C)CF + [CH]1CC1	397
C-H	[CH2]N(CF)C(=O)CC1CC1 + [H]	399
C-H	CN([CH]F)C(=O)CC1CC1 + [H]	413
C-H	CN(CF)C(=O)[CH]C1CC1 + [H]	380
C-H	CN(CF)C(=O)C[C]1CC1 + [H]	445
C-H	CN(CF)C(=O)CC1[CH]C1 + [H]	455

### CN(CF)C(=O)CCN

bond	radicals formed	enthalpy of homolysis (kJ/mol)
C-N	[CH3] + NCCC(=O)[N]CF	384
C-N	C[N]C(=O)CCN + [CH2]F	401
C-F	[CH2]N(C)C(=O)CCN + [F]	453
C-N	C[N]CF + NCC[C]=O	387
C-C	CN([C]=O)CF + [CH2]CN	368
C-C	[CH2]C(=O)N(C)CF + [CH2]N	338
C-N	[CH2]CC(=O)N(C)CF + [NH2]	365
C-H	[CH2]N(CF)C(=O)CCN + [H]	402
C-H	CN([CH]F)C(=O)CCN + [H]	411
C-H	CN(CF)C(=O)[CH]CN + [H]	400
C-H	CN(CF)C(=O)C[CH]N + [H]	386
N-H	CN(CF)C(=O)CC[NH] + [H]	421

### CN(CF)C(=O)CCc1ccccc1

bond	radicals formed	enthalpy of homolysis (kJ/mol)
C-N	[CH3] + O=C(CCc1ccccc1)[N]CF	384
C-N	C[N]C(=O)CCc1ccccc1 + [CH2]F	398
C-F	[CH2]N(C)C(=O)CCc1ccccc1 + [F]	457
C-N	C[N]CF + O=[C]CCc1ccccc1	386
C-C	CN([C]=O)CF + [CH2]Cc1ccccc1	366
C-C	[CH2]C(=O)N(C)CF + [CH2]c1ccccc1	314
C-C	[CH2]CC(=O)N(C)CF + [c]1ccccc1	433
C-H	[CH2]N(CF)C(=O)CCc1ccccc1 + [H]	396
C-H	CN([CH]F)C(=O)CCc1ccccc1 + [H]	412
C-H	CN(CF)C(=O)[CH]Cc1ccccc1 + [H]	397
C-H	CN(CF)C(=O)C[CH]c1ccccc1 + [H]	376
C-H	CN(CF)C(=O)CCc1[c]cccc1 + [H]	471
C-H	CN(CF)C(=O)CCc1c[c]ccc1 + [H]	471
C-H	CN(CF)C(=O)CCc1cc[c]cc1 + [H]	473

### CN(CF)C(=O)CCl

bond	radicals formed	enthalpy of homolysis (kJ/mol)
C-N	[CH3] + O=C(CCl)[N]CF	386
C-N	C[N]C(=O)CCl + [CH2]F	400
C-F	[CH2]N(C)C(=O)CCl + [F]	456
C-N	C[N]CF + O=[C]CCl	383
C-C	CN([C]=O)CF + [CH2]Cl	341
C-Cl	[CH2]C(=O)N(C)CF + [Cl]	326
C-H	[CH2]N(CF)C(=O)CCl + [H]	399
C-H	CN([CH]F)C(=O)CCl + [H]	418
C-H	CN(CF)C(=O)[CH]Cl + [H]	398

### CN(CF)C(=O)CF

bond	radicals formed	enthalpy of homolysis (kJ/mol)
C-N	[CH3] + O=C(CF)[N]CF	388
C-N	C[N]C(=O)CF + [CH2]F	401
C-F	[CH2]N(C)C(=O)CF + [F]	457
C-N	C[N]CF + O=[C]CF	385
C-C	CN([C]=O)CF + [CH2]F	352
C-F	[CH2]C(=O)N(C)CF + [F]	440
C-H	[CH2]N(CF)C(=O)CF + [H]	403
C-H	CN([CH]F)C(=O)CF + [H]	417
C-H	CN(CF)C(=O)[CH]F + [H]	399

### CN(CF)C(=O)CN

bond	radicals formed	enthalpy of homolysis (kJ/mol)
C-N	[CH3] + NCC(=O)[N]CF	384
C-N	C[N]C(=O)CN + [CH2]F	399
C-F	[CH2]N(C)C(=O)CN + [F]	454
C-N	C[N]CF + NC[C]=O	382
C-C	CN([C]=O)CF + [CH2]N	332
C-N	[CH2]C(=O)N(C)CF + [NH2]	347
C-H	[CH2]N(CF)C(=O)CN + [H]	400
C-H	CN([CH]F)C(=O)CN + [H]	416
C-H	CN(CF)C(=O)[CH]N + [H]	338
N-H	CN(CF)C(=O)C[NH] + [H]	420